# Calculated reaction energies (gas phase, 298.15 K, ±0.6 to 1.3 kcal/mol)

{"reaction": "O=C(O)C1NC1OCC(F)(F)F + methane, C → CCOC1NC1C(=O)O + fluoroform, FC(F)F", "reaction_enthalpy_kcal_per_mol": 4.4, "gibbs_energy_of_reaction_kcal_per_mol": 2.4}
{"reaction": "O=C(O)C1NCCCO1 + methanol, CO → COC(=O)C1NCCCO1 + water, O", "reaction_enthalpy_kcal_per_mol": -5.6, "gibbs_energy_of_reaction_kcal_per_mol": -4.6}
{"reaction": "O=C(O)C1NCCS1 + methylamine, CN → CNC(=O)C1NCCS1 + water, O", "reaction_enthalpy_kcal_per_mol": -8.1, "gibbs_energy_of_reaction_kcal_per_mol": -7.8}
{"reaction": "O=C(O)C1OC(F)(Cl)CC1Cl + chlorine, ClCl → O=C(O)C1(Cl)OC(F)(Cl)CC1Cl + hydrogen chloride, Cl", "reaction_enthalpy_kcal_per_mol": -26.5, "gibbs_energy_of_reaction_kcal_per_mol": -25.8}
{"reaction": "O=C(O)C1SCCC1Br → O=C(O)C1=CCCS1 + hydrogen bromide, Br", "reaction_enthalpy_kcal_per_mol": 14.2, "gibbs_energy_of_reaction_kcal_per_mol": 3.1}
{"reaction": "O=C(O)C1c2cccnc2CCC1C=Nc1ccc2[nH]ncc2c1 + nitric acid, O[N+](=O)[O-] → O=C(O)C1c2cccnc2CCC1C=Nc1ccc2[nH]ncc2c1[N+](=O)[O-] + water, O", "reaction_enthalpy_kcal_per_mol": -26.0, "gibbs_energy_of_reaction_kcal_per_mol": -24.2}
{"reaction": "O=C(O)CCOc1cncc2c[nH]cc12 + chlorine, ClCl → O=C(O)CCOc1cncc2c(Cl)[nH]cc12 + hydrogen chloride, Cl", "reaction_enthalpy_kcal_per_mol": -26.5, "gibbs_energy_of_reaction_kcal_per_mol": -26.0}
{"reaction": "O=C(O)CN(c1nn[nH]n1)c1nnns1 + methanol, CO → COC(=O)CN(c1nn[nH]n1)c1nnns1 + water, O", "reaction_enthalpy_kcal_per_mol": -5.5, "gibbs_energy_of_reaction_kcal_per_mol": -4.1}
{"reaction": "O=C(O)COc1nc(S(=O)(=O)c2ccccc2)nn1CO + chlorine, ClCl → O=C(O)C(Cl)Oc1nc(S(=O)(=O)c2ccccc2)nn1CO + hydrogen chloride, Cl", "reaction_enthalpy_kcal_per_mol": -23.3, "gibbs_energy_of_reaction_kcal_per_mol": -23.4}
{"reaction": "O=C(O)Cc1c[nH]nn1 → Cc1c[nH]nn1 + carbon dioxide, O=C=O", "reaction_enthalpy_kcal_per_mol": -7.3, "gibbs_energy_of_reaction_kcal_per_mol": -18.3}
{"reaction": "O=C(O)Cc1cnn[nH]1 + methylamine, CN → CNC(=O)Cc1cnn[nH]1 + water, O", "reaction_enthalpy_kcal_per_mol": -8.3, "gibbs_energy_of_reaction_kcal_per_mol": -7.6}
{"reaction": "O=C(O)Cc1ncsn1 + nitric acid, O[N+](=O)[O-] → O=C(O)Cc1nsc([N+](=O)[O-])n1 + water, O", "reaction_enthalpy_kcal_per_mol": -20.6, "gibbs_energy_of_reaction_kcal_per_mol": -19.3}